## Deprotonation enthalpy by substituent (computed, gas phase, 298.15 K, from a machine-learned potential, ±0.6 kcal/mol)

substituent: molecule, product, deprotonation enthalpy (kcal/mol)
- nitro: C#Cc1cccc(NC(=O)C[N+](=O)[O-])c1, C#Cc1cccc([N-]C(=O)C[N+](=O)[O-])c1, 331.7
- methylsulfonyl: C#Cc1cccc(NC(=O)CS(C)(=O)=O)c1, C#Cc1cccc([N-]C(=O)CS(C)(=O)=O)c1, 333.9
- cyano: C#Cc1cccc(NC(=O)CC#N)c1, C#Cc1cccc([N-]C(=O)CC#N)c1, 334.3
- carbamoyl: C#Cc1cccc(NC(=O)CC(N)=O)c1, C#Cc1cccc([N-]C(=O)CC(N)=O)c1, 335.7
- formyl: C#Cc1cccc(NC(=O)CC=O)c1, C#Cc1cccc([N-]C(=O)CC=O)c1, 338.0
- acetoxy: C#Cc1cccc(NC(=O)COC(C)=O)c1, C#Cc1cccc([N-]C(=O)COC(C)=O)c1, 339.5
- isopropyl: C#Cc1cccc(NC(=O)CC(C)C)c1, C#Cc1cccc([N-]C(=O)CC(C)C)c1, 343.8
- methoxy: C#Cc1cccc(NC(=O)COC)c1, C#Cc1cccc([N-]C(=O)COC)c1, 344.7